# Interaction energies, computed (isolated molecules, molecules kept rigid in the shapes that they have in contact, zero with the same shapes far apart, ±0.1 kcal/mol)

## CSCCF and formaldehyde (C=O), F···C

distance (Å),energy (kcal/mol)
2.40,-2.4
2.60,-4.2
2.80,-4.6
3.00,-4.4
3.20,-3.9
3.50,-3.1
3.80,-2.4
4.30,-1.6
4.80,-1.1
5.80,-0.6
6.80,-0.3
8.80,-0.1

## FC(F)[C@@H]1CN1 and water (O), N···H

distance (Å),energy (kcal/mol)
1.56,-2.6
1.76,-6.9
1.96,-7.8
2.16,-7.3
2.36,-6.3
2.66,-4.7
2.96,-3.4
3.46,-1.9
3.96,-1.1
4.96,-0.4
5.96,-0.2
7.96,-0.1

## C[C@@H](N)[S@@](C)=O and acetone (CC(C)=O), S···C

distance (Å),energy (kcal/mol)
3.41,-4.6
3.61,-7.9
3.81,-8.7
4.01,-8.3
4.21,-7.3
4.51,-5.8
4.81,-4.4
5.31,-2.8
5.81,-1.9
6.81,-0.9
7.81,-0.5
9.81,-0.2

## CC(C)/C=C/O and 2-pyridone (O=c1cccc[nH]1), H···O

distance (Å),energy (kcal/mol)
1.37,-5.1
1.57,-11.9
1.77,-13.4
1.97,-12.6
2.17,-10.9
2.47,-8.3
2.77,-6.0
3.27,-3.5
3.77,-2.1
4.77,-0.9
5.77,-0.4
7.77,-0.2